Computed bond strengths (gas phase, 298.15 K, ±0.5 kcal/mol):

Oc1ccncc1O:

{"bond": "O-H", "radicals_formed": "[O]c1cnccc1O + hydrogen atom ([H])", "bond_dissociation_enthalpy_kcal_per_mol": 81.6}
{"bond": "O-H", "radicals_formed": "[O]c1ccncc1O + hydrogen atom ([H])", "bond_dissociation_enthalpy_kcal_per_mol": 85.1}
{"bond": "C-H", "radicals_formed": "Oc1[c]nccc1O + hydrogen atom ([H])", "bond_dissociation_enthalpy_kcal_per_mol": 106.3}
{"bond": "C-H", "radicals_formed": "Oc1c[c]ncc1O + hydrogen atom ([H])", "bond_dissociation_enthalpy_kcal_per_mol": 108.3}
{"bond": "C-O", "radicals_formed": "Oc1[c]cncc1 + hydroxyl radical ([OH])", "bond_dissociation_enthalpy_kcal_per_mol": 112.2}
{"bond": "C-O", "radicals_formed": "hydroxyl radical ([OH]) + Oc1[c]ccnc1", "bond_dissociation_enthalpy_kcal_per_mol": 113.8}
{"bond": "C-H", "radicals_formed": "Oc1[c]cncc1O + hydrogen atom ([H])", "bond_dissociation_enthalpy_kcal_per_mol": 114.0}

Oc1cnccc1Cl:

{"bond": "O-H", "radicals_formed": "[O]c1cnccc1Cl + hydrogen atom ([H])", "bond_dissociation_enthalpy_kcal_per_mol": 89.8}
{"bond": "C-Cl", "radicals_formed": "Oc1[c]ccnc1 + chlorine atom ([Cl])", "bond_dissociation_enthalpy_kcal_per_mol": 97.8}
{"bond": "C-H", "radicals_formed": "Oc1[c]nccc1Cl + hydrogen atom ([H])", "bond_dissociation_enthalpy_kcal_per_mol": 108.1}
{"bond": "C-H", "radicals_formed": "Oc1cn[c]cc1Cl + hydrogen atom ([H])", "bond_dissociation_enthalpy_kcal_per_mol": 108.6}
{"bond": "C-O", "radicals_formed": "hydroxyl radical ([OH]) + Clc1[c]cncc1", "bond_dissociation_enthalpy_kcal_per_mol": 113.8}
{"bond": "C-H", "radicals_formed": "Oc1cnc[c]c1Cl + hydrogen atom ([H])", "bond_dissociation_enthalpy_kcal_per_mol": 114.3}

Oc1cnccc1F:

{"bond": "O-H", "radicals_formed": "[O]c1cnccc1F + hydrogen atom ([H])", "bond_dissociation_enthalpy_kcal_per_mol": 89.3}
{"bond": "C-H", "radicals_formed": "Oc1[c]nccc1F + hydrogen atom ([H])", "bond_dissociation_enthalpy_kcal_per_mol": 108.3}
{"bond": "C-H", "radicals_formed": "Oc1cn[c]cc1F + hydrogen atom ([H])", "bond_dissociation_enthalpy_kcal_per_mol": 108.5}
{"bond": "C-O", "radicals_formed": "hydroxyl radical ([OH]) + Fc1[c]cncc1", "bond_dissociation_enthalpy_kcal_per_mol": 112.2}
{"bond": "C-H", "radicals_formed": "Oc1cnc[c]c1F + hydrogen atom ([H])", "bond_dissociation_enthalpy_kcal_per_mol": 115.1}
{"bond": "C-F", "radicals_formed": "Oc1[c]ccnc1 + fluorine atom ([F])", "bond_dissociation_enthalpy_kcal_per_mol": 125.7}